Calculated positions (bohr), a molecule relaxed and distorted. Atoms in the order of the SMILES, hydrogens last

# CN(CC(F)F)C(=O)CCF

Relaxed:
21
positions
C 0.638 -1.645 3.094
N 0.456 0.468 1.352
C -0.351 2.894 2.329
C -3.179 3.224 2.158
F -4.347 1.422 3.584
F -3.818 5.501 3.142
C 0.623 0.245 -1.206
O 0.174 2.036 -2.598
C 1.400 -2.292 -2.270
C 1.471 -2.184 -5.123
F 2.209 -4.541 -6.017
H 1.865 -3.097 2.330
H -1.210 -2.462 3.501
H 1.458 -0.982 4.859
H 0.535 4.398 1.246
H 0.198 3.045 4.306
H -3.906 3.097 0.240
H 0.077 -3.753 -1.667
H 3.258 -2.827 -1.556
H -0.378 -1.752 -5.907
H 2.824 -0.791 -5.794

0.0449 hartree higher:
21
positions
C 0.660 -1.658 3.122
N 0.390 0.641 1.388
C -0.343 2.992 2.329
C -3.237 3.323 2.075
F -4.289 1.349 3.572
F -3.784 5.411 3.078
C 0.668 0.297 -1.179
O 0.262 1.968 -2.661
C 1.335 -2.300 -2.211
C 1.490 -2.185 -5.074
F 2.293 -4.387 -5.978
H 1.942 -3.100 2.368
H -1.184 -2.522 3.546
H 1.525 -0.902 4.779
H 0.409 4.414 1.149
H 0.193 3.029 4.471
H -3.837 3.140 0.166
H 0.084 -3.635 -1.640
H 3.360 -2.908 -1.649
H -0.139 -1.663 -5.878
H 2.991 -0.736 -5.638